Reaction energies (computed, isolated molecules, 298.15 K, ±2 to 5 kJ/mol)

reaction	ΔH (kJ/mol)	Gibbs energy of reaction (kJ/mol)
CNCP(C)C1CCCC1(NCc1cccc(CN)c1)OC + ClCl ⇌ CNCP(C)C1(Cl)CCCC1(NCc1cccc(CN)c1)OC + Cl	-118.0	-117.6
CNCP(C)C1CCCC1(NCc1cccc(CN)c1)OC + ClCl ⇌ CNCP(C)C1CCCC1(NCc1ccc(Cl)c(CN)c1)OC + Cl	-121.7	-117.0
CNCP(C)C1CCCC1(NCc1cccc(CN)c1)OC + ClCl ⇌ CNCP(C)C1C(Cl)CCC1(NCc1cccc(CN)c1)OC + Cl	-121.8	-116.1
CNCP(C)C1CCCC1(NCc1cccc(CN)c1)OC + O[N+](=O)[O-] ⇌ CNCP(C)C1CCCC1(NCc1cc(CN)ccc1[N+](=O)[O-])OC + O	-110.6	-105.1
CNCSc1cnoc1N + ClCl ⇌ CNCSc1c(Cl)noc1N + Cl	-115.7	-115.9
CNCSc1cnoc1N + ClCl ⇌ Nc1oncc1SCNCCl + Cl	-139.7	-137.8
CNCSc1cnoc1N + O[N+](=O)[O-] ⇌ CNCSc1c([N+](=O)[O-])noc1N + O	-91.4	-87.6
CNCSc1cnoc1N + ClCl ⇌ CNC(Cl)Sc1cnoc1N + Cl	-131.8	-132.6
CNCSc1ncon1 + ClCl ⇌ ClCNCSc1ncon1 + Cl	-125.0	-122.4
CNCSc1ncon1 + ClCl ⇌ CNCSc1noc(Cl)n1 + Cl	-105.8	-103.1
CNCSc1ncon1 + O[N+](=O)[O-] ⇌ CNCSc1noc([N+](=O)[O-])n1 + O	-60.8	-55.7
CNCSc1ncon1 + ClCl ⇌ CNC(Cl)Sc1ncon1 + Cl	-117.0	-115.5
CNC[Si](C)(C)C(F)(F)C(=NO)C1CSCO1 + C ⇌ CC1CSCO1 + CNC[Si](C)(C)C(F)(F)C=NO	6.8	-7.3
CNC[Si](C)(C)C(F)(F)C(=NO)C1CSCO1 + ClCl ⇌ CNC[Si](C)(C)C(F)(F)C(=NO)C1CSC(Cl)O1 + Cl	-134.6	-128.6
CNC[Si](C)(C)C(F)(F)C(=NO)C1CSCO1 + OO ⇌ CNC[Si](C)(C)C(F)(F)C(=NO)C1CS(=O)CO1 + O	-203.9	-197.9
CNC[Si](C)(C)C(F)(F)C(=NO)C1CSCO1 + C ⇌ CC(=NO)C1CSCO1 + CNC[Si](C)(C)C(F)F	7.4	-10.3
CNC[Si](C)(CC=O)n1ncc(OC2(N)CCCC(C=O)CS2)n1 + CN ⇌ CN=CC1CCCC(N)(Oc2cnn([Si](C)(CC=O)CNC)n2)SC1 + O	2.3	3.7
CNC[Si](C)(CC=O)n1ncc(OC2(N)CCCC(C=O)CS2)n1 + O ⇌ CNC[Si](C)(CC=O)n1ncc(OC2(N)CCCC(C(O)O)CS2)n1	-25.8	22.1
CNC[Si](C)(CC=O)n1ncc(OC2(N)CCCC(C=O)CS2)n1 + ClCl ⇌ CNC[Si](C)(CC=O)n1nc(Cl)c(OC2(N)CCCC(C=O)CS2)n1 + Cl	-99.8	-99.1
CNC[Si](C)(CC=O)n1ncc(OC2(N)CCCC(C=O)CS2)n1 + OO ⇌ CNC[Si](C)(CC=O)n1ncc(OC2(N)CCCC(C=O)CS2=O)n1 + O	-178.8	-176.9
CNCc1cc(N)c(C=NO)c(C)c1N(C)C(C)(N)OC + [H][H] ⇌ CNCc1cc(N)c(CNO)c(C)c1N(C)C(C)(N)OC	-50.3	-13.8
CNCc1cc(N)c(C=NO)c(C)c1N(C)C(C)(N)OC + ClCl ⇌ CNCc1c(Cl)c(N)c(C=NO)c(C)c1N(C)C(C)(N)OC + Cl	-117.5	-118.1
CNCc1cc(N)c(C=NO)c(C)c1N(C)C(C)(N)OC + C ⇌ CNC + COC(C)(N)N(C)c1c(C)cc(N)c(C=NO)c1C	16.4	4.7
CNCc1cc(N)c(C=NO)c(C)c1N(C)C(C)(N)OC + ClCl ⇌ CNCc1cc(N)c(C=NO)c(C)c1N(C)C(N)(CCl)OC + Cl	-112.7	-111.4
CNCc1ccno1 + ClCl ⇌ CNC(Cl)c1ccno1 + Cl	-133.3	-130.2
CNCc1ccno1 + ClCl ⇌ CNCc1oncc1Cl + Cl	-105.1	-102.6
CNCc1ccno1 + ClCl ⇌ CNCc1cc(Cl)no1 + Cl	-110.5	-108.4
CNCc1ccno1 + ClCl ⇌ ClCNCc1ccno1 + Cl	-139.6	-136.0
CNCc1cnco1 + ClCl ⇌ CNC(Cl)c1cnco1 + Cl	-138.2	-135.6
CNCc1cnco1 + ClCl ⇌ ClCNCc1cnco1 + Cl	-140.1	-137.9
CNCc1cnco1 + O[N+](=O)[O-] ⇌ CNCc1ocnc1[N+](=O)[O-] + O	-109.5	-101.9
CNCc1cnco1 + ClCl ⇌ CNCc1cnc(Cl)o1 + Cl	-108.8	-106.4
CNCc1ncns1 + ClCl ⇌ CNCc1nc(Cl)ns1 + Cl	-110.8	-109.0
CNCc1ncns1 + O[N+](=O)[O-] ⇌ CNCc1nc([N+](=O)[O-])ns1 + O	-85.3	-80.5
CNCc1ncns1 + ClCl ⇌ CNC(Cl)c1ncns1 + Cl	-133.6	-131.4
CNCc1ncsn1 + ClCl ⇌ CNCc1nsc(Cl)n1 + Cl	-111.4	-109.3
CNCc1ncsn1 + ClCl ⇌ ClCNCc1ncsn1 + Cl	-141.0	-138.4
CNCc1ncsn1 + ClCl ⇌ CNC(Cl)c1ncsn1 + Cl	-127.6	-125.1
CNCc1nnc(S)[nH]1 + C ⇌ CNC + Cc1nnc(S)[nH]1	23.1	13.2
CNCc1nnc(S)[nH]1 + ClCl ⇌ CNC(Cl)c1nnc(S)[nH]1 + Cl	-129.8	-127.1
CNCc1nnc(S)[nH]1 + ClCl ⇌ Sc1nnc(CNCCl)[nH]1 + Cl	-139.7	-136.6
CNCc1nnc[nH]1 + ClCl ⇌ ClCNCc1nnc[nH]1 + Cl	-136.0	-133.5
CNCc1nnc[nH]1 + O[N+](=O)[O-] ⇌ CNCc1nnc([N+](=O)[O-])[nH]1 + O	-97.1	-91.5
CNCc1nnc[nH]1 + C ⇌ CNC + Cc1nnc[nH]1	22.9	13.2
CNCc1nnc[nH]1 + ClCl ⇌ CNCc1nnc(Cl)[nH]1 + Cl	-109.7	-108.0